Enthalpies of isomers, calculated (isolated molecules, 298.15 K)

**C7H11NO4 (±0.01 eV)**

isomer: relative enthalpy (eV)
- CC(=O)CC/C(=N\O)OC(C)=O: 0.041
- CC(=O)CC/C(=N/O)OC(C)=O: 0.000

**C13H16N4O3 (±0.04 eV)**

- C#CO/N=C/[C@H]1C[C@H]2CCC[C@@]2(OCc2nnno2)C1: 6.614
- CN[C@H]1CC[C@@]1(NO)NC(=O)c1cccc(OC#N)c1: 3.024
- C[C@H]1CCCC[C@@H](C(=O)Oc2nncc3onnc23)C1: 2.735
- COC(=O)c1cc(/C=N/O)nc(/N=N/C2CCCC2)c1: 2.704
- CC(=O)c1nnc(CC[C@H]2Cc3cnoc3CCO2)[nH]1: 1.750
- COc1ccc(N)c(Oc2nc(C)c[nH]2)c1NC(C)=O: 0.000

**C19H23N3 (±0.04 eV)**

- C#C[C@H]1Cc2nc(C#C[C@H]3CCNC3)nc(C(C)(C)C)c2C1: 3.446
- C#Cc1cc[nH]c1C(C)(C)CCNc1cccc2c1NCC2: 1.777
- CN(c1ccccc1)[C@H]1CCN[C@@H](/C=N/c2ccccc2)C1: 1.090
- C(=C/[C@H]1CCC[C@H]2CNc3[nH]cnc3C[C@@H]21)/c1ccccc1: 0.357
- CC1(Nc2cc3[nH]cnc3c3cc(C(C)(C)C)ccc23)CC1: 0.000

**C13H20F2N4O4 (±0.014 eV)**

- ON[C@H]1C[C@H]2C[C@@H](CCCc3ncoc3F)O[C@]2(NO)[C@@H](F)N1: 0.433
- ON[C@H]1C[C@H]2C[C@H](CCCc3ncoc3F)O[C@]2(NO)[C@@H](F)N1: 0.308
- ON[C@H]1C[C@H]2C[C@H](CCCc3ncoc3F)O[C@@]2(NO)[C@@H](F)N1: 0.020
- ON[C@H]1C[C@H]2C[C@@H](CCCc3ncoc3F)O[C@@]2(NO)[C@@H](F)N1: 0.000